## Reaction enthalpies from bond strengths (calculated, isolated molecules, 298.15 K, bond dissociation enthalpies in kJ/mol, ±2 kJ/mol)

COC(C)(C)CSC + hydrogen bromide, Br → COC(C)(C)CBr + methanethiol, CS; broken C-S in COC(C)(C)CSC 305.2, Br-H in hydrogen bromide, Br 364.7; formed C-Br in COC(C)(C)CBr 297.2, S-H in methanethiol, CS 360.3; ΔH 669.9 - 657.5 = 12.4 kJ/mol